Molecules relaxed and distorted, calculated positions (Å). Atoms in the order of the SMILES, hydrogens last

**C=C/C=C(\NC(C)=O)C(=O)c1ccco1**

Relaxed:
{"atoms": ["C", "C", "C", "C", "N", "C", "C", "O", "C", "O", "C", "C", "C", "C", "O", "H", "H", "H", "H", "H", "H", "H", "H", "H", "H", "H"],
 "positions": [[-2.836, -2.145, -0.614], [-1.882, -1.644, 0.182], [-1.093, -0.497, -0.21], [-0.158, 0.128, 0.535], [0.252, -0.26, 1.82], [0.742, -1.506, 2.143], [1.417, -1.574, 3.491], [0.646, -2.469, 1.413], [0.42, 1.442, 0.149], [0.843, 2.19, 1.018], [0.493, 1.817, -1.267], [0.6, 1.097, -2.424], [0.802, 2.046, -3.467], [0.802, 3.263, -2.863], [0.627, 3.145, -1.53], [-3.032, -1.721, -1.591], [-3.434, -2.989, -0.308], [-1.689, -2.093, 1.145], [-1.323, -0.06, -1.172], [0.595, 0.519, 2.366], [1.185, -0.722, 4.124], [2.494, -1.616, 3.333], [1.115, -2.493, 3.985], [0.572, 0.026, -2.508], [0.935, 1.85, -4.516], [0.908, 4.265, -3.234]]}

0.426 eV higher:
{"atoms": ["C", "C", "C", "C", "N", "C", "C", "O", "C", "O", "C", "C", "C", "C", "O", "H", "H", "H", "H", "H", "H", "H", "H", "H", "H", "H"],
 "positions": [[-2.836, -2.145, -0.614], [-1.882, -1.644, 0.182], [-1.093, -0.497, -0.21], [-0.158, 0.128, 0.535], [0.252, -0.26, 1.82], [0.742, -1.506, 2.143], [1.417, -1.574, 3.491], [0.646, -2.469, 1.413], [0.42, 1.442, 0.149], [0.843, 2.19, 1.018], [0.479, 1.684, -1.241], [0.6, 1.097, -2.424], [0.802, 2.046, -3.467], [0.802, 3.263, -2.863], [0.627, 3.145, -1.53], [-3.032, -1.721, -1.591], [-3.434, -2.989, -0.308], [-1.689, -2.093, 1.145], [-1.323, -0.06, -1.172], [0.595, 0.519, 2.366], [1.185, -0.722, 4.124], [2.494, -1.616, 3.333], [1.115, -2.493, 3.985], [0.572, 0.026, -2.508], [0.935, 1.85, -4.516], [0.908, 4.265, -3.234]]}

**O=[N+]([O-])c1ccc([C@@H]2[C@@H]3[C@H]2[C@@H]3[C@@H]2CO2)cc1**

3.736 eV higher:
{"atoms": ["O", "N", "O", "C", "C", "C", "C", "C", "C", "C", "C", "C", "C", "O", "C", "C", "H", "H", "H", "H", "H", "H", "H", "H", "H", "H", "H"],
 "positions": [[-1.21, -2.316, -4.976], [-1.055, -2.834, -3.88], [-1.174, -4.029, -3.65], [-0.7, -1.958, -2.756], [-0.574, -0.599, -2.983], [-0.239, 0.223, -1.913], [0.029, -0.468, -0.259], [0.347, 0.555, 0.515], [-0.695, 0.82, 1.561], [-0.249, 1.919, 0.635], [-0.167, 2.1, 2.115], [1.136, 2.19, 2.843], [1.806, 1.014, 3.393], [1.068, 1.892, 4.241], [-0.164, -1.687, -0.452], [-0.5, -2.523, -1.506], [-0.733, -0.205, -3.974], [-0.127, 1.286, -2.074], [1.372, 0.417, 0.848], [-1.681, 0.398, 1.628], [-0.861, 2.449, -0.072], [-0.921, 2.762, 2.529], [1.741, 3.062, 2.616], [2.879, 1.028, 3.542], [1.349, 0.043, 3.247], [-0.006, -2.104, 0.534], [-0.61, -3.588, -1.376]]}

Relaxed:
{"atoms": ["O", "N", "O", "C", "C", "C", "C", "C", "C", "C", "C", "C", "C", "O", "C", "C", "H", "H", "H", "H", "H", "H", "H", "H", "H", "H", "H"],
 "positions": [[-1.21, -2.316, -4.976], [-1.055, -2.834, -3.88], [-1.174, -4.029, -3.65], [-0.7, -1.958, -2.756], [-0.574, -0.599, -2.983], [-0.239, 0.223, -1.913], [-0.033, -0.309, -0.641], [0.347, 0.555, 0.515], [-0.695, 0.82, 1.561], [-0.249, 1.919, 0.635], [-0.167, 2.1, 2.115], [1.136, 2.19, 2.843], [1.806, 1.014, 3.393], [1.068, 1.892, 4.241], [-0.164, -1.687, -0.452], [-0.5, -2.523, -1.506], [-0.733, -0.205, -3.974], [-0.127, 1.286, -2.074], [1.372, 0.417, 0.848], [-1.681, 0.398, 1.628], [-0.861, 2.449, -0.072], [-0.921, 2.762, 2.529], [1.741, 3.062, 2.616], [2.879, 1.028, 3.542], [1.349, 0.043, 3.247], [-0.006, -2.104, 0.534], [-0.61, -3.588, -1.376]]}

**CC(=O)[C@@H]1C=CCC[C@@H]1c1ccc([N+](=O)[O-])cc1**

Relaxed:
{"atoms": ["C", "C", "O", "C", "C", "C", "C", "C", "C", "C", "C", "C", "C", "N", "O", "O", "C", "C", "H", "H", "H", "H", "H", "H", "H", "H", "H", "H", "H", "H", "H", "H", "H"],
 "positions": [[-1.686, 0.891, -1.955], [-1.632, 1.1, -0.467], [-1.517, 2.201, 0.024], [-1.711, -0.157, 0.406], [-2.771, -0.02, 1.461], [-2.504, 0.136, 2.759], [-1.116, 0.22, 3.319], [-0.078, 0.464, 2.23], [-0.334, -0.468, 1.048], [0.759, -0.471, 0.009], [1.016, -1.644, -0.708], [1.971, -1.682, -1.713], [2.671, -0.519, -1.996], [3.683, -0.544, -3.058], [3.871, -1.603, -3.637], [4.276, 0.497, -3.3], [2.449, 0.662, -1.307], [1.49, 0.677, -0.302], [-2.644, 0.441, -2.224], [-1.561, 1.837, -2.474], [-0.907, 0.189, -2.257], [-1.968, -0.993, -0.25], [-3.8, -0.052, 1.127], [-3.33, 0.204, 3.457], [-0.889, -0.709, 3.853], [-1.072, 1.015, 4.065], [0.928, 0.299, 2.618], [-0.147, 1.501, 1.901], [-0.415, -1.487, 1.439], [0.462, -2.542, -0.469], [2.18, -2.582, -2.269], [3.019, 1.542, -1.558], [1.305, 1.597, 0.234]]}

2.280 eV higher:
{"atoms": ["C", "C", "O", "C", "C", "C", "C", "C", "C", "C", "C", "C", "C", "N", "O", "O", "C", "C", "H", "H", "H", "H", "H", "H", "H", "H", "H", "H", "H", "H", "H", "H", "H"],
 "positions": [[-1.726, 0.928, -1.987], [-1.593, 1.142, -0.52], [-1.507, 2.277, 0.085], [-1.674, -0.095, 0.431], [-2.803, -0.084, 1.422], [-2.534, 0.168, 2.769], [-1.086, 0.252, 3.323], [-0.038, 0.467, 2.27], [-0.361, -0.426, 1.051], [0.74, -0.523, 0.044], [1.055, -1.654, -0.716], [1.962, -1.688, -1.744], [2.618, -0.521, -2.029], [3.76, -0.6, -3.042], [3.881, -1.56, -3.642], [4.281, 0.477, -3.394], [2.524, 0.673, -1.3], [1.58, 0.632, -0.267], [-2.65, 0.459, -2.179], [-1.557, 1.837, -2.495], [-0.926, 0.144, -2.288], [-2.021, -0.976, -0.318], [-3.756, 0.067, 1.128], [-3.373, 0.237, 3.424], [-0.891, -0.633, 3.83], [-1.053, 0.997, 4.036], [0.934, 0.28, 2.574], [-0.14, 1.509, 1.882], [-0.433, -1.509, 1.469], [0.518, -2.474, -0.48], [2.181, -2.606, -2.236], [3.024, 1.53, -1.607], [1.301, 1.573, 0.231]]}

**CC(=O)NCC(=O)N(C)CN(C)C**

0.577 eV higher:
{"atoms": ["C", "C", "O", "N", "C", "C", "O", "N", "C", "C", "N", "C", "C", "H", "H", "H", "H", "H", "H", "H", "H", "H", "H", "H", "H", "H", "H", "H", "H", "H"],
 "positions": [[-1.518, 3.79, 3.163], [-0.713, 2.545, 3.03], [-0.143, 2.018, 4.001], [-0.489, 2.057, 1.762], [0.284, 0.863, 1.522], [0.15, 0.529, 0.035], [-0.601, 1.262, -0.686], [0.873, -0.5, -0.371], [1.658, -1.327, 0.53], [0.878, -0.872, -1.751], [0.21, -2.09, -1.969], [-1.252, -1.99, -1.863], [0.519, -2.586, -3.32], [-1.772, 4.26, 2.218], [-2.455, 3.53, 3.662], [-0.975, 4.503, 3.805], [-0.967, 2.505, 0.997], [-0.147, 0.063, 2.154], [1.298, 1.022, 1.852], [2.68, -0.945, 0.634], [1.244, -1.398, 1.495], [1.762, -2.291, 0.101], [0.451, -0.007, -2.304], [1.914, -0.934, -2.072], [-1.671, -1.261, -2.57], [-1.694, -2.912, -1.962], [-1.458, -1.579, -0.844], [0.167, -1.951, -4.149], [0.031, -3.551, -3.495], [1.665, -2.746, -3.464]]}

Relaxed:
{"atoms": ["C", "C", "O", "N", "C", "C", "O", "N", "C", "C", "N", "C", "C", "H", "H", "H", "H", "H", "H", "H", "H", "H", "H", "H", "H", "H", "H", "H", "H", "H"],
 "positions": [[-1.522, 3.794, 3.166], [-0.658, 2.567, 3.029], [-0.141, 2.02, 3.992], [-0.495, 2.097, 1.771], [0.254, 0.898, 1.531], [0.156, 0.564, 0.052], [-0.538, 1.245, -0.694], [0.867, -0.51, -0.366], [1.691, -1.32, 0.512], [0.888, -0.859, -1.77], [0.208, -2.119, -2.006], [-1.23, -1.97, -1.838], [0.513, -2.606, -3.339], [-1.763, 4.25, 2.207], [-2.444, 3.514, 3.67], [-1.004, 4.515, 3.793], [-0.963, 2.493, 0.973], [-0.139, 0.075, 2.133], [1.298, 1.024, 1.825], [2.701, -0.914, 0.604], [1.251, -1.401, 1.502], [1.74, -2.319, 0.086], [0.44, -0.027, -2.321], [1.928, -0.977, -2.084], [-1.662, -1.277, -2.573], [-1.706, -2.942, -1.947], [-1.448, -1.589, -0.843], [0.182, -1.915, -4.129], [0.016, -3.561, -3.496], [1.587, -2.756, -3.441]]}

**O=[N+]([O-])/C=C/O[N+](=O)[O-]**

2.456 eV higher:
{"atoms": ["O", "N", "O", "C", "C", "O", "N", "O", "O", "H", "H"],
 "positions": [[-0.064, 2.555, -0.353], [-0.938, 1.866, -0.861], [-1.868, 2.288, -1.534], [-0.901, 0.434, -0.669], [0.081, -0.082, 0.063], [0.111, -1.427, 0.243], [1.24, -1.66, 1.047], [1.206, -3.077, 1.175], [1.982, -1.068, 1.496], [-1.7, -0.102, -1.148], [0.856, 0.511, 0.522]]}

Relaxed:
{"atoms": ["O", "N", "O", "C", "C", "O", "N", "O", "O", "H", "H"],
 "positions": [[-0.064, 2.555, -0.353], [-0.938, 1.866, -0.861], [-1.868, 2.288, -1.534], [-0.901, 0.434, -0.669], [0.081, -0.082, 0.063], [0.111, -1.427, 0.243], [1.235, -1.896, 1.069], [1.206, -3.077, 1.175], [1.982, -1.068, 1.496], [-1.7, -0.102, -1.148], [0.856, 0.511, 0.522]]}

**CC(=O)OCOCC(C)C**

Relaxed:
{"atoms": ["C", "C", "O", "O", "C", "O", "C", "C", "C", "C", "H", "H", "H", "H", "H", "H", "H", "H", "H", "H", "H", "H", "H", "H"],
 "positions": [[-0.777, 2.769, -2.61], [-1.215, 2.09, -1.348], [-1.337, 2.625, -0.277], [-1.445, 0.778, -1.573], [-1.823, -0.029, -0.447], [-0.763, -0.777, 0.016], [0.202, -0.025, 0.748], [1.234, -0.979, 1.318], [1.971, -1.719, 0.207], [0.605, -1.951, 2.307], [-0.68, 3.834, -2.434], [0.178, 2.355, -2.924], [-1.495, 2.578, -3.404], [-2.562, -0.724, -0.83], [-2.232, 0.625, 0.322], [0.685, 0.698, 0.084], [-0.303, 0.53, 1.545], [1.952, -0.351, 1.854], [1.28, -2.347, -0.353], [2.751, -2.356, 0.623], [2.436, -1.024, -0.491], [0.106, -1.422, 3.119], [-0.132, -2.578, 1.807], [1.365, -2.6, 2.742]]}

1.994 eV higher:
{"atoms": ["C", "C", "O", "O", "C", "O", "C", "C", "C", "C", "H", "H", "H", "H", "H", "H", "H", "H", "H", "H", "H", "H", "H", "H"],
 "positions": [[-0.847, 2.784, -2.635], [-1.172, 2.087, -1.314], [-1.316, 2.588, -0.287], [-1.51, 0.828, -1.683], [-1.801, -0.061, -0.488], [-0.817, -0.706, 0.04], [0.165, -0.052, 0.744], [1.291, -0.91, 1.29], [1.99, -1.65, 0.209], [0.647, -1.996, 2.327], [-0.702, 3.759, -2.442], [0.226, 2.346, -2.893], [-1.483, 2.535, -3.401], [-2.511, -0.738, -0.807], [-2.225, 0.696, 0.316], [0.723, 0.669, 0.084], [-0.359, 0.539, 1.596], [1.967, -0.308, 1.849], [1.245, -2.351, -0.359], [2.768, -2.399, 0.645], [2.386, -1.029, -0.493], [0.071, -1.407, 3.075], [-0.086, -2.585, 1.737], [1.324, -2.596, 2.753]]}